Relaxed molecules: calculated positions (bohr); atoms in no particular order

22
C7H10O5
H 1.101 3.106 -4.574
C 0.887 2.133 -2.793
H 0.656 1.247 2.369
H -4.826 0.637 0.706
O -2.855 -0.206 6.051
H 6.593 -2.732 -2.444
C -3.058 -0.074 1.498
C -1.086 2.030 1.592
C -3.608 -1.093 4.086
O -5.092 -3.150 4.012
O -1.942 4.093 3.071
C -0.611 3.080 -0.994
H -2.406 -1.622 0.311
H 4.387 -4.377 -4.347
H -1.615 4.823 -1.371
O 2.162 -1.715 -0.782
C 2.372 -0.205 -2.486
H -5.369 -3.651 5.745
O 4.036 -0.472 -4.380
H -2.144 3.443 4.761
C 5.564 -2.699 -4.220
H 6.853 -2.595 -5.808

Bonds of each atom but hydrogen, with their lengths:
C2: H1 2.041, C12 2.525, C17 2.787
O5: C9 2.284
C7: H4 2.064, C8 2.885, C9 2.835, H13 2.057
C8: H3 2.062, C7 2.885, O11 2.679, C12 2.831
C9: O5 2.284, C7 2.835, O10 2.538
O10: C9 2.538, H18 1.825
O11: C8 2.679, H20 1.822
C12: C2 2.525, C8 2.831, H15 2.047
O16: C17 2.286
C17: C2 2.787, O16 2.286, O19 2.535
O19: C17 2.535, C21 2.706
C21: H6 2.053, H14 2.054, O19 2.706, H22 2.048

Double bonds: C2=C12, O5=C9, O16=C17

SMILES: COC(=O)/C=C\[C@@H](O)CC(=O)O

Atoms in the order of the SMILES: C21, O19, C17, O16, C2, C12, C8, O11, C7, C9, O5, O10

---

20
C6H12FN
H -1.820 2.163 -1.101
H -0.087 -4.712 0.408
C 0.911 -0.843 -0.225
C -0.167 1.782 0.046
H -1.658 4.219 3.143
H -0.139 -1.473 -4.104
C 1.580 3.977 0.469
H 2.666 -0.935 0.868
C -0.880 -2.856 0.808
H -0.985 -2.651 2.864
H 2.800 0.139 -3.703
H -4.380 -1.276 0.336
H 3.576 3.571 0.597
H -4.340 -4.301 -0.137
H 1.118 5.766 -0.395
C -0.083 3.051 2.583
H 0.814 2.028 4.106
F 2.855 -3.622 -3.174
N -3.350 -2.694 -0.424
C 1.567 -1.335 -2.963

Bonds of each atom but hydrogen, with their lengths:
C3: C4 2.851, H8 2.070, C9 2.886, C20 2.858
C4: H1 2.048, C3 2.851, C7 2.837, C16 2.838
C7: C4 2.837, H13 2.041, H15 2.040, C16 2.845
C9: H2 2.058, C3 2.886, H10 2.069, N19 2.765
C16: C4 2.838, H5 2.039, C7 2.845, H17 2.042
F18: C20 2.633
N19: C9 2.765, H12 1.910, H14 1.909
C20: C3 2.858, H6 2.057, H11 2.059, F18 2.633

SMILES: NC[C@@H](CF)C1CC1

Atoms in the order of the SMILES: N19, C9, C3, C20, F18, C4, C7, C16